## Computed bonds broken and formed (gas phase, 298.15 K, bond dissociation enthalpies in kJ/mol, from a machine-learned potential, ±2 kJ/mol)

OCc1ccc(O)cn1 + C -> CO + OCc1ccccn1: ΔH 43.3 kJ/mol
  broken: O-C in OCc1ccc(O)cn1 466.6, C-H in C 438.0
  formed: O-C in CO 384.1, C-H in OCc1ccccn1 477.2

Oc1ccc(C2CC2)nc1 + C -> Cc1ccc(C2CC2)nc1 + O: ΔH -36.4 kJ/mol
  broken: C-O in Oc1ccc(C2CC2)nc1 458.1, C-H in C 438.0
  formed: C-C in Cc1ccc(C2CC2)nc1 436.1, O-H in O 496.4

Oc1ccc(Cc2ccccc2)cn1 + O -> OCc1ccccc1 + Oc1ccccn1: ΔH 63.4 kJ/mol
  broken: C-C in Oc1ccc(Cc2ccccc2)cn1 387.3, O-H in O 496.4
  formed: C-O in OCc1ccccc1 340.2, C-H in Oc1ccccn1 480.1